**Calculated conformers (gas phase, atoms numbered as in the SMILES, hydrogens last, machine-learned potential, ±0.1 kcal/mol)**

**CC/N=C/c1ccc(F)cc1**

conformer	shape	relative energy (kcal/mol)
1	C1-C2-N3-C4 120°; N3-C4-C5-C6 -179°	0.00
2	C1-C2-N3-C4 -179°; N3-C4-C5-C6 180°	1.88

**CC/N=C\c1ccc(F)cc1**

conformer	shape	relative energy (kcal/mol)
1	C1-C2-N3-C4 145°; N3-C4-C5-C6 39°	0.00
2	C1-C2-N3-C4 -110°; N3-C4-C5-C6 44°	0.19

**CC/N=C/c1ccc(OC)cc1**

conformer	shape	relative energy (kcal/mol)
1	C1-C2-N3-C4 120°; N3-C4-C5-C6 -180°; C7-C8-O9-C10 1°	0.00
2	C1-C2-N3-C4 -120°; N3-C4-C5-C6 0°; C7-C8-O9-C10 -1°	0.14
3	C1-C2-N3-C4 -178°; N3-C4-C5-C6 -1°; C7-C8-O9-C10 0°	2.02

**CC/N=C\c1ccc(OC)cc1**

conformer	shape	relative energy (kcal/mol)
1	C1-C2-N3-C4 -148°; N3-C4-C5-C6 147°; C7-C8-O9-C10 179°	0.00
2	C1-C2-N3-C4 145°; N3-C4-C5-C6 -145°; C7-C8-O9-C10 1°	0.01
3	C1-C2-N3-C4 -110°; N3-C4-C5-C6 41°; C7-C8-O9-C10 -180°	0.25
4	C1-C2-N3-C4 -109°; N3-C4-C5-C6 41°; C7-C8-O9-C10 0°	0.25